## Electron affinities of radicals (calculated, isolated molecules, 298.15 K, ±2 kJ/mol)

radical: anion | electron affinity (kJ/mol)
- [NH]C(=O)c1nc(N(O)C(F)(F)F)cs1: [NH-]C(=O)c1nc(N(O)C(F)(F)F)cs1 | 364
- NC(=O)c1nc(N([O])C(F)(F)F)cs1: NC(=O)c1nc(N([O-])C(F)(F)F)cs1 | 208
- C[C](Br)C(=O)O: C[C-](Br)C(=O)O | 195
- CC(Br)C([O])=O: CC(Br)C(=O)[O-] | 368